**Computed vibrations (isolated molecules, harmonic)**

C[S@@](=O)/C=N\OC(=O)Cc1ccc(N)cc1, C10H12N2O3S:

Harmonic vibrations (cm^-1): 22, 31, 49, 52, 84, 97, 138, 164, 218, 223, 240, 278, 291, 296, 338, 353, 376, 399, 416, 489, 511, 526, 548, 601, 631, 652, 679, 681, 740, 765, 813, 833, 840, 863, 867, 922, 947, 954, 956, 973, 980, 982, 1034, 1091, 1112, 1143, 1155, 1201, 1223, 1231, 1258, 1309, 1328, 1331, 1342, 1360, 1454, 1466, 1469, 1473, 1561, 1633, 1640, 1658, 1676, 1850, 3049, 3061, 3127, 3157, 3166, 3167, 3169, 3176, 3183, 3186, 3567, 3670
Zero-point energy: 133.7 kcal/mol
Entropy at 298.15 K (vibrations below 60 cm^-1 counted as 60): 536.9 J/(mol K)
Rotational constants (GHz): 0.567, 0.417, 0.271

Nc1cccc(Cl)c1, C6H6ClN:

Harmonic vibrations (cm^-1): 181, 222, 243, 286, 410, 424, 445, 533, 563, 626, 692, 701, 783, 866, 882, 908, 981, 1012, 1086, 1106, 1138, 1182, 1292, 1328, 1344, 1487, 1522, 1632, 1649, 1670, 3180, 3196, 3200, 3225, 3572, 3675
Zero-point energy: 67.5 kcal/mol
Entropy at 298.15 K (vibrations below 60 cm^-1 counted as 60): 346.4 J/(mol K)
Rotational constants (GHz): 3.436, 1.208, 0.895